## Proton affinities (computed, isolated molecules, 298.15 K, machine-learned potential, ±0.5 kcal/mol)

### CP(C)(=O)C=CC(=O)O

| ion formed | atom | proton affinity (kcal/mol) |
| --- | --- | --- |
| CP(C)(=[OH+])C=CC(=O)O | O | 223.6 |

### CP(C)(=O)C=CCO

| ion formed | atom | proton affinity (kcal/mol) |
| --- | --- | --- |
| CP(C)(=[OH+])C=CCO | O | 226.5 |

### CP(C)C=CC=O

| ion formed | atom | proton affinity (kcal/mol) |
| --- | --- | --- |
| C[PH+](C)C=CC=O | P | 224.5 |
| CP(C)C=CC=[OH+] | O | 209.7 |